Bond dissociation enthalpy by substituent (calculated, gas phase, 298.15 K, ±2 kJ/mol)

substituent,molecule,product,bond dissociation enthalpy (kJ/mol)
methylthio,CSCOc1ccccc1,CSC[O] + [c]1ccccc1,416.0
carbamoyl,NC(=O)COc1ccccc1,NC(=O)C[O] + [c]1ccccc1,421.8
acetyl,CC(=O)COc1ccccc1,CC(=O)C[O] + [c]1ccccc1,422.5
amino,NCOc1ccccc1,NC[O] + [c]1ccccc1,423.0
dimethylamino,CN(C)COc1ccccc1,CN(C)C[O] + [c]1ccccc1,423.4
cyclopropyl,c1ccc(OCC2CC2)cc1,[c]1ccccc1 + [O]CC1CC1,423.8
carboxy,O=C(O)COc1ccccc1,[O]CC(=O)O + [c]1ccccc1,423.8
formyl,O=CCOc1ccccc1,[O]CC=O + [c]1ccccc1,423.8
tert-butyl,CC(C)(C)COc1ccccc1,CC(C)(C)C[O] + [c]1ccccc1,424.2
trifluoromethyl,FC(F)(F)COc1ccccc1,[O]CC(F)(F)F + [c]1ccccc1,425.2
phenyl,c1ccc(COc2ccccc2)cc1,[O]Cc1ccccc1 + [c]1ccccc1,425.6
vinyl,C=CCOc1ccccc1,C=CC[O] + [c]1ccccc1,425.6
isopropyl,CC(C)COc1ccccc1,CC(C)C[O] + [c]1ccccc1,425.9
acetamido,CC(=O)NCOc1ccccc1,CC(=O)NC[O] + [c]1ccccc1,426.0
ethynyl,C#CCOc1ccccc1,C#CC[O] + [c]1ccccc1,426.3
methyl,CCOc1ccccc1,CC[O] + [c]1ccccc1,426.4
aminomethyl,NCCOc1ccccc1,NCC[O] + [c]1ccccc1,426.4
methylsulfonyl,CS(=O)(=O)COc1ccccc1,CS(=O)(=O)C[O] + [c]1ccccc1,426.8
hydroxymethyl,OCCOc1ccccc1,[O]CCO + [c]1ccccc1,426.8
methoxycarbonyl,COC(=O)COc1ccccc1,COC(=O)C[O] + [c]1ccccc1,428.2

substituent,molecule,product,bond dissociation enthalpy (kJ/mol)
acetyl,CC(=O)C(O)CC=O,CC(=O)[C](O)CC=O + [H],335.2
formyl,O=CCC(O)C=O,O=CC[C](O)C=O + [H],336.4
isopropenyl,C=C(C)C(O)CC=O,C=C(C)[C](O)CC=O + [H],340.9
4-nitrophenyl,O=CCC(O)c1ccc([N+](=O)[O-])cc1,O=CC[C](O)c1ccc([N+](=O)[O-])cc1 + [H],341.0
4-pyridyl,O=CCC(O)c1ccncc1,O=CC[C](O)c1ccncc1 + [H],347.1
ethynyl,C#CC(O)CC=O,C#C[C](O)CC=O + [H],351.3
methoxycarbonyl,COC(=O)C(O)CC=O,COC(=O)[C](O)CC=O + [H],352.4
carboxy,O=CCC(O)C(=O)O,O=CC[C](O)C(=O)O + [H],352.6
dihydroxyboryl,O=CCC(O)B(O)O,O=CC[C](O)B(O)O + [H],352.7
carbamoyl,NC(=O)C(O)CC=O,NC(=O)[C](O)CC=O + [H],357.4
cyano,N#CC(O)CC=O,N#C[C](O)CC=O + [H],359.7
acetamido,CC(=O)NC(O)CC=O,CC(=O)N[C](O)CC=O + [H],377.8
aminomethyl,NCC(O)CC=O,NC[C](O)CC=O + [H],390.9
2-oxopropyl,CC(=O)CC(O)CC=O,CC(=O)C[C](O)CC=O + [H],391.4
benzyl,O=CCC(O)Cc1ccccc1,O=CC[C](O)Cc1ccccc1 + [H],393.4
carboxymethyl,O=CCC(O)CC(=O)O,O=CC[C](O)CC(=O)O + [H],393.6
methoxymethyl,COCC(O)CC=O,COC[C](O)CC=O + [H],394.0
isopropyl,CC(C)C(O)CC=O,CC(C)[C](O)CC=O + [H],394.1
methoxy,COC(O)CC=O,CO[C](O)CC=O + [H],394.9
chloro,O=CCC(O)Cl,O=CC[C](O)Cl + [H],398.4

substituent,molecule,product,bond dissociation enthalpy (kJ/mol)
H,C=CCC(C)Cl,C=CC[C](C)Cl + [H],403.0
methyl,C=CCC(Cl)CC,C=CC[C](Cl)CC + [H],404.3
hydroxymethyl,C=CCC(Cl)CCO,C=CC[C](Cl)CCO + [H],404.7
trifluoromethoxy,C=CCC(Cl)COC(F)(F)F,C=CC[C](Cl)COC(F)(F)F + [H],405.7
2-furyl,C=CCC(Cl)Cc1ccco1,C=CC[C](Cl)Cc1ccco1 + [H],405.9
chloromethyl,C=CCC(Cl)CCCl,C=CC[C](Cl)CCCl + [H],405.9